A distorted molecule: computed positions (Å) and forces (eV/Å, ±0.009); atoms in the order of the SMILES, hydrogens last

**C=C(C)C[C@@H](CC=O)OC(F)(F)F**

Energy above the relaxed shape: 5.762 eV

atom	x (Å)	y (Å)	z (Å)	Fx (eV/Å)	Fy (eV/Å)	Fz (eV/Å)
C1	0.214	2.353	1.799	-10.477	-14.090	-6.243
C2	0.460	1.082	1.217	3.059	1.169	5.542
C3	1.967	0.688	1.417	-2.239	-3.775	-0.507
C4	-0.462	-0.183	1.128	-4.573	12.388	-7.537
C5	-0.445	-0.430	-0.386	4.667	-3.171	-1.165
C6	-1.303	-1.676	-0.761	1.127	2.994	0.154
C7	-0.804	-2.928	-0.282	2.668	0.062	0.199
O8	0.300	-3.027	0.203	0.398	-0.262	0.595
O9	-0.758	0.668	-1.234	-5.739	-0.005	5.765
C10	-0.097	1.112	-2.135	1.496	-1.794	-9.013
F11	-0.609	2.056	-2.930	-0.845	0.372	1.537
F12	0.005	0.002	-3.174	-0.192	0.547	0.937
F13	1.119	1.367	-1.988	3.601	1.266	1.675
H14	0.657	3.068	2.034	8.090	10.458	3.349
H15	-0.873	2.521	1.708	0.262	0.387	0.571
H16	2.112	-0.293	2.087	-0.353	2.439	-1.076
H17	2.311	0.372	0.464	0.575	-0.653	-1.086
H18	2.588	1.480	1.627	1.122	1.767	1.213
H19	-1.591	0.239	1.144	2.166	-1.124	1.097
H20	-0.301	-0.983	1.569	1.863	-6.954	4.567
H21	0.723	-0.603	-0.715	-2.825	-0.378	0.994
H22	-2.267	-1.568	-0.394	-2.108	0.496	0.639
H23	-1.356	-1.624	-1.801	-0.268	-0.523	-1.952
H24	-1.354	-3.797	-0.444	-1.474	-1.614	-0.255